Computed bond strengths (isolated molecules, 298.15 K, ±0.4 kcal/mol):

**CC(=O)NC1=NCCO1**

bond: radicals formed; bond dissociation enthalpy (kcal/mol)
C-N: C[C]=O + [NH]C1=NCCO1; 88.6
C-H: CC(=O)NC1=N[CH]CO1 + [H]; 89.1
C-C: [CH3] + O=[C]NC1=NCCO1; 90.0
C-H: CC(=O)NC1=NC[CH]O1 + [H]; 96.1
C-H: [CH2]C(=O)NC1=NCCO1 + [H]; 97.8
N-H: CC(=O)[N]C1=NCCO1 + [H]; 104.5
C-N: CC([NH])=O + [C]1=NCCO1; 116.8

**CC(CO)C(C)(C)C**

C-C: C[CH]CO + C[C](C)C; 82.2
C-C: C[CH]C(C)(C)C + [CH2]O; 82.9
C-C: C[C](C)C(C)CO + [CH3]; 84.9
C-C: [CH3] + CC(C)(C)[CH]CO; 87.0
C-O: [CH2]C(C)C(C)(C)C + [OH]; 93.0
C-H: CC([CH]O)C(C)(C)C + [H]; 94.5
C-H: C[C](CO)C(C)(C)C + [H]; 96.6
C-H: [CH2]C(CO)C(C)(C)C + [H]; 100.8
C-H: [CH2]C(C)(C)C(C)CO + [H]; 101.3
O-H: CC(C[O])C(C)(C)C + [H]; 104.3

**CSCC=O**

C-S: C[S] + [CH2]C=O; 66.4
C-S: [CH3] + O=CC[S]; 75.1
C-C: [CH2]SC + [CH]=O; 76.2
C-H: CS[CH]C=O + [H]; 83.0
C-H: CSC[C]=O + [H]; 90.0
C-H: [CH2]SCC=O + [H]; 94.8

**FC=CCS**

C-S: [CH2]C=CF + [SH]; 59.9
C-H: FC=C[CH]S + [H]; 82.7
S-H: FC=CC[S] + [H]; 87.7
C-C: [CH]=CF + [CH2]S; 98.1
C-H: FC=[C]CS + [H]; 111.6
C-H: F[C]=CCS + [H]; 113.3
C-F: [F] + [CH]=CCS; 123.9

**CCC1CCCO1**

C-C: [CH2]C + [CH]1CCCO1; 85.1
C-C: [CH3] + [CH2]C1CCCO1; 91.1
C-H: CC[C]1CCCO1 + [H]; 93.1
C-H: CCC1CC[CH]O1 + [H]; 93.3
C-H: CCC1C[CH]CO1 + [H]; 97.8
C-H: CCC1[CH]CCO1 + [H]; 98.2
C-H: C[CH]C1CCCO1 + [H]; 99.8
C-H: [CH2]CC1CCCO1 + [H]; 101.6

**FC1COC(Br)C1**

C-Br: FC1C[CH]OC1 + [Br]; 68.9
C-H: FC1[CH]OC(Br)C1 + [H]; 96.3
C-H: FC1[CH]C(Br)OC1 + [H]; 97.0
C-H: FC1CO[C](Br)C1 + [H]; 97.1
C-H: F[C]1COC(Br)C1 + [H]; 101.0
C-F: [F] + BrC1C[CH]CO1; 111.8